Computed bonds broken and formed (isolated molecules, 298.15 K, bond dissociation enthalpies in kcal/mol, machine-learned potential, ±0.6 kcal/mol)

OC(C1CCCC1)C1CCSc2ccccc21 + hydrogen, [H][H] -> c1ccc2c(c1)CCCS2 + hydroxymethylcyclopentane, OCC1CCCC1; broken C-C in OC(C1CCCC1)C1CCSc2ccccc21 72.4, H-H in hydrogen, [H][H] 104.1; formed C-H in c1ccc2c(c1)CCCS2 85.1, C-H in hydroxymethylcyclopentane, OCC1CCCC1 95.1; ΔH 176.5 - 180.2 = -3.7 kcal/mol